Deprotonation enthalpies, computed (gas phase, 298.15 K, ±0.02 eV):

**CON1CCCCC1=O**

ion formed	atom	deprotonation enthalpy (eV)
CON1CCC[CH-]C1=O	C	16.210

**CS(=O)(=O)C1CCN(C#N)C(=O)C1**

ion formed	atom	deprotonation enthalpy (eV)
CS(=O)(=O)C1[CH-]C(=O)N(C#N)CC1	C	14.691
CS(=O)(=O)[C-]1CCN(C#N)C(=O)C1	C	15.151
[CH2-]S(=O)(=O)C1CCN(C#N)C(=O)C1	C	15.187

**CS(=O)(=O)C1CCN(C=O)C(=O)C1**

ion formed	atom	deprotonation enthalpy (eV)
CS(=O)(=O)C1[CH-]C(=O)N(C=O)CC1	C	14.738
[CH2-]S(=O)(=O)C1CCN(C=O)C(=O)C1	C	15.288
CS(=O)(=O)[C-]1CCN(C=O)C(=O)C1	C	15.350

**CS(=O)(=O)C1CCN(CN)C(=O)C1**

ion formed	atom	deprotonation enthalpy (eV)
CS(=O)(=O)C1[CH-]C(=O)N(CN)CC1	C	15.333
[CH2-]S(=O)(=O)C1CCN(CN)C(=O)C1	C	15.533
CS(=O)(=O)[C-]1CCN(CN)C(=O)C1	C	15.581

**CS(=O)(=O)C1CCN(Cc2ccccc2)C(=O)C1**

ion formed	atom	deprotonation enthalpy (eV)
CS(=O)(=O)C1[CH-]C(=O)N(Cc2ccccc2)CC1	C	15.386
[CH2-]S(=O)(=O)C1CCN(Cc2ccccc2)C(=O)C1	C	15.570
CS(=O)(=O)[C-]1CCN(Cc2ccccc2)C(=O)C1	C	15.736

**CS(=O)(=O)C1CCN(Cl)C(=O)C1**

ion formed	atom	deprotonation enthalpy (eV)
CS(=O)(=O)C1[CH-]C(=O)N(Cl)CC1	C	15.122
[CH2-]S(=O)(=O)C1CCN(Cl)C(=O)C1	C	15.360
CS(=O)(=O)[C-]1CCN(Cl)C(=O)C1	C	15.416